Conformers (calculated, isolated molecules, atoms numbered as in the SMILES, hydrogens last, from a machine-learned potential, ±0.1 kcal/mol):

CO[C@@H]1CCCC[C@H]1CC[C@@H]1CCC[C@@H]([N+](=O)[O-])N1:

conformer	shape	relative energy (kcal/mol)
1	C1-O2-C3-C4 -75°; C7-C8-C9-C10 -59°; C8-C9-C10-C11 -57°; C9-C10-C11-C12 -59°; C14-C15-N16-O17 126°	0.00
2	C1-O2-C3-C4 -72°; C7-C8-C9-C10 70°; C8-C9-C10-C11 -178°; C9-C10-C11-C12 -169°; C14-C15-N16-O17 134°	0.87
3	C1-O2-C3-C4 61°; C7-C8-C9-C10 -55°; C8-C9-C10-C11 -58°; C9-C10-C11-C12 -59°; C14-C15-N16-O17 127°	1.84
4	C1-O2-C3-C4 -160°; C7-C8-C9-C10 78°; C8-C9-C10-C11 -70°; C9-C10-C11-C12 -58°; C14-C15-N16-O17 142°	3.90

CO[C@@H]1CCCC[C@H]1Nc1cc(C=O)nnc1Br:

conformer	shape	relative energy (kcal/mol)
1	C1-O2-C3-C4 -72°; C7-C8-N9-C10 -81°; C8-N9-C10-C11 11°; C11-C12-C13-O14 0°; O2 on C3 equatorial; N9 on C8 equatorial	0.00
2	C1-O2-C3-C4 -73°; C7-C8-N9-C10 -164°; C8-N9-C10-C11 5°; C11-C12-C13-O14 -1°; O2 on C3 axial; N9 on C8 axial	0.66
3	C1-O2-C3-C4 -160°; C7-C8-N9-C10 -74°; C8-N9-C10-C11 -10°; C11-C12-C13-O14 1°; O2 on C3 axial; N9 on C8 axial	1.65
4	C1-O2-C3-C4 -81°; C7-C8-N9-C10 75°; C8-N9-C10-C11 -18°; C11-C12-C13-O14 0°; O2 on C3 equatorial; N9 on C8 equatorial	2.48

CO[C@@H]1CCCC[C@@H]1O[C@@H]1CC[C@@H](S(N)(=O)=O)C1:

conformer	shape	relative energy (kcal/mol)
1	C1-O2-C3-C4 -157°; C7-C8-O9-C10 88°; C8-O9-C10-C11 -167°; C12-C13-S14-N15 -64°; C13-S14-N15-H38 120°; O2 on C3 axial; O9 on C8 equatorial	0.00
2	C1-O2-C3-C4 -69°; C7-C8-O9-C10 173°; C8-O9-C10-C11 -148°; C12-C13-S14-N15 -64°; C13-S14-N15-H38 120°; O2 on C3 axial; O9 on C8 equatorial	0.10
3	C1-O2-C3-C4 36°; C7-C8-O9-C10 90°; C8-O9-C10-C11 -166°; C12-C13-S14-N15 178°; C13-S14-N15-H38 114°; O2 on C3 equatorial; O9 on C8 axial	1.12
4	C1-O2-C3-C4 -71°; C7-C8-O9-C10 168°; C8-O9-C10-C11 -61°; C12-C13-S14-N15 -177°; C13-S14-N15-H38 -120°; O2 on C3 equatorial; O9 on C8 axial	1.47
5	C1-O2-C3-C4 35°; C7-C8-O9-C10 125°; C8-O9-C10-C11 -74°; C12-C13-S14-N15 179°; C13-S14-N15-H38 116°; O2 on C3 equatorial; O9 on C8 axial	1.83

CO[C@@H]1CCCC[C@@H]1O[C@H]1CC[C@@H](S(N)(=O)=O)C1:

conformer	shape	relative energy (kcal/mol)
1	C1-O2-C3-C4 -71°; C7-C8-O9-C10 159°; C8-O9-C10-C11 -180°; C12-C13-S14-N15 58°; C13-S14-N15-H38 -119°; O2 on C3 equatorial; O9 on C8 axial	0.00
2	C1-O2-C3-C4 -160°; C7-C8-O9-C10 146°; C8-O9-C10-C11 169°; C12-C13-S14-N15 177°; C13-S14-N15-H38 -116°; O2 on C3 equatorial; O9 on C8 axial	0.12
3	C1-O2-C3-C4 -69°; C7-C8-O9-C10 118°; C8-O9-C10-C11 78°; C12-C13-S14-N15 -66°; C13-S14-N15-H38 121°; O2 on C3 equatorial; O9 on C8 axial	0.69
4	C1-O2-C3-C4 -71°; C7-C8-O9-C10 81°; C8-O9-C10-C11 144°; C12-C13-S14-N15 62°; C13-S14-N15-H38 122°; O2 on C3 equatorial; O9 on C8 axial	1.02
5	C1-O2-C3-C4 -72°; C7-C8-O9-C10 159°; C8-O9-C10-C11 118°; C12-C13-S14-N15 -66°; C13-S14-N15-H38 67°; O2 on C3 equatorial; O9 on C8 axial	1.47

CO[C@@H]1CCCC[C@H]1O[C@@H]1CC[C@@H](S(N)(=O)=O)C1:

conformer	shape	relative energy (kcal/mol)
1	C1-O2-C3-C4 -134°; C7-C8-O9-C10 -89°; C8-O9-C10-C11 -80°; C12-C13-S14-N15 58°; C13-S14-N15-H38 -117°; O2 on C3 equatorial; O9 on C8 equatorial	0.00
2	C1-O2-C3-C4 -142°; C7-C8-O9-C10 -72°; C8-O9-C10-C11 -140°; C12-C13-S14-N15 -64°; C13-S14-N15-H38 -115°; O2 on C3 equatorial; O9 on C8 equatorial	1.23
3	C1-O2-C3-C4 -82°; C7-C8-O9-C10 -140°; C8-O9-C10-C11 -163°; C12-C13-S14-N15 -59°; C13-S14-N15-H38 -116°; O2 on C3 equatorial; O9 on C8 equatorial	1.52
4	C1-O2-C3-C4 -83°; C7-C8-O9-C10 -142°; C8-O9-C10-C11 -168°; C12-C13-S14-N15 64°; C13-S14-N15-H38 -118°; O2 on C3 equatorial; O9 on C8 equatorial	1.55
5	C1-O2-C3-C4 -85°; C7-C8-O9-C10 -113°; C8-O9-C10-C11 -82°; C12-C13-S14-N15 -59°; C13-S14-N15-H38 -117°; O2 on C3 equatorial; O9 on C8 equatorial	1.86

CO[C@@H]1CCCC[C@@H]1P(C)C:

conformer	shape	relative energy (kcal/mol)
1	C1-O2-C3-C4 -78°; C7-C8-P9-C10 -32°; O2 on C3 axial; P9 on C8 equatorial	0.00
2	C1-O2-C3-C4 -70°; C7-C8-P9-C10 52°; O2 on C3 equatorial; P9 on C8 axial	1.14
3	C1-O2-C3-C4 -68°; C7-C8-P9-C10 -158°; O2 on C3 axial; P9 on C8 equatorial	1.25
4	C1-O2-C3-C4 -153°; C7-C8-P9-C10 154°; O2 on C3 equatorial; P9 on C8 axial	4.16